Reaction thermochemistry, computed (isolated molecules, 298.15 K, machine-learned potential, ±5 kJ/mol)

reaction,ΔH (kJ/mol),ΔG (kJ/mol)
CC(=O)c1ccc(C(C)(Br)CO)c(NO)n1 + ClCl (chlorine) → CC(=O)c1cc(Cl)c(C(C)(Br)CO)c(NO)n1 + Cl (hydrogen chloride),-81,-76
CC(=O)c1ccc(C(C)(Br)CO)c(NO)n1 + C#N (hydrogen cyanide) → CC(O)(C#N)c1ccc(C(C)(Br)CO)c(NO)n1,-32,16
CC(=O)c1ccc(Oc2c(C)ccc3scnc23)cc1Cl + ClCl (chlorine) → Cc1ccc2scnc2c1Oc1ccc(C(=O)CCl)c(Cl)c1 + Cl (hydrogen chloride),-104,-100
CC(=O)c1ccc(Oc2c(C)ccc3scnc23)cc1Cl + CO (methanol) → COC(C)(O)c1ccc(Oc2c(C)ccc3scnc23)cc1Cl,-33,23
CC(=O)c1ccc2[nH]nnc2c1CC(c1nccs1)[Si](C)(C)C + CN (methylamine) → CN=C(C)c1ccc2[nH]nnc2c1CC(c1nccs1)[Si](C)(C)C + O (water),-5,-1
CC(=O)c1ccc2[nH]nnc2c1CC(c1nccs1)[Si](C)(C)C + ClCl (chlorine) → CC(=O)c1ccc2[nH]nnc2c1CC(Cl)(c1nccs1)[Si](C)(C)C + Cl (hydrogen chloride),-112,-108
CC(=O)c1cccc(C(F)(F)F)c1NCc1nc[nH]c1C#N + O (water) → CC(=O)c1cccc(C(F)(F)F)c1NCc1nc[nH]c1C(N)=O,-84,-35
CC(=O)c1cccc(C(F)(F)F)c1NCc1nc[nH]c1C#N + C (methane) → CC(=O)c1cccc(C)c1NCc1nc[nH]c1C#N + FC(F)F (fluoroform),7,0